# Enthalpies of homolysis (computed, gas phase, 298.15 K, ±0.02 eV)

## C=CC1CCCC1Cc1ccccc1

bond: radicals formed; enthalpy of homolysis (eV)
- C-H: C=CC1CCCC1Cc1cc[c]cc1 + [H]; 4.893
- C-H: C=CC1CCCC1Cc1[c]cccc1 + [H]; 4.875
- C-H: C=CC1CCCC1Cc1c[c]ccc1 + [H]; 4.873
- C-H: [CH]=CC1CCCC1Cc1ccccc1 + [H]; 4.820
- C-H: C=[C]C1CCCC1Cc1ccccc1 + [H]; 4.681
- C-C: [CH2]C1CCCC1C=C + [c]1ccccc1; 4.489
- C-C: [CH]=C + [CH]1CCCC1Cc1ccccc1; 4.285
- C-H: C=CC1CC[CH]C1Cc1ccccc1 + [H]; 4.190
- C-H: C=CC1[CH]CCC1Cc1ccccc1 + [H]; 4.188
- C-H: C=CC1C[CH]CC1Cc1ccccc1 + [H]; 4.173
- C-H: C=CC1CCC[C]1Cc1ccccc1 + [H]; 4.118
- C-H: C=CC1CCCC1[CH]c1ccccc1 + [H]; 3.833
- C-H: C=C[C]1CCCC1Cc1ccccc1 + [H]; 3.566
- C-C: C=CC1[CH]CCC1 + [CH2]c1ccccc1; 3.271

## CCCCc1cccc(N)c1

- C-H: CCCCc1[c]ccc(N)c1 + [H]; 4.920
- C-H: CCCCc1cc[c]c(N)c1 + [H]; 4.919
- C-H: CCCCc1[c]c(N)ccc1 + [H]; 4.904
- C-H: CCCCc1c[c]cc(N)c1 + [H]; 4.868
- C-N: CCCCc1c[c]ccc1 + [NH2]; 4.504
- C-C: [CH2]CCC + Nc1c[c]ccc1; 4.445
- C-H: [CH2]CCCc1cccc(N)c1 + [H]; 4.383
- C-H: CC[CH]Cc1cccc(N)c1 + [H]; 4.302
- C-H: C[CH]CCc1cccc(N)c1 + [H]; 4.281
- N-H: CCCCc1cccc([NH])c1 + [H]; 3.929
- C-C: [CH3] + [CH2]CCc1cccc(N)c1; 3.878
- C-C: [CH2]C + [CH2]Cc1cccc(N)c1; 3.861
- C-H: CCC[CH]c1cccc(N)c1 + [H]; 3.825
- C-C: [CH2]CC + [CH2]c1cccc(N)c1; 3.349

## CSCOC(=O)CC(C)=O

- C-O: CSC[O] + CC(=O)C[C]=O; 4.238
- C-H: [CH2]C(=O)CC(=O)OCSC + [H]; 4.187
- C-H: CS[CH]OC(=O)CC(C)=O + [H]; 4.144
- C-H: [CH2]SCOC(=O)CC(C)=O + [H]; 4.125
- C-H: CSCOC(=O)[CH]C(C)=O + [H]; 4.044
- C-C: CSCO[C]=O + [CH2]C(C)=O; 3.757
- C-C: CSCOC(=O)C[C]=O + [CH3]; 3.718
- C-O: [CH2]SC + CC(=O)CC([O])=O; 3.587
- C-C: [CH2]C(=O)OCSC + C[C]=O; 3.420
- C-S: [CH3] + CC(=O)CC(=O)OC[S]; 3.213
- C-S: C[S] + [CH2]OC(=O)CC(C)=O; 3.175

## OCc1cc(F)c(-c2ccccc2)o1

- C-C: OCc1cc(F)[c]o1 + [c]1ccccc1; 5.643
- C-F: OCc1c[c]c(-c2ccccc2)o1 + [F]; 5.514
- C-H: OCc1[c]c(F)c(-c2ccccc2)o1 + [H]; 5.269
- C-H: OCc1cc(F)c(-c2[c]cccc2)o1 + [H]; 4.920
- C-H: OCc1cc(F)c(-c2cc[c]cc2)o1 + [H]; 4.905
- C-H: OCc1cc(F)c(-c2c[c]ccc2)o1 + [H]; 4.888
- C-C: [CH2]O + Fc1c[c]oc1-c1ccccc1; 4.681
- O-H: [O]Cc1cc(F)c(-c2ccccc2)o1 + [H]; 4.602
- C-H: O[CH]c1cc(F)c(-c2ccccc2)o1 + [H]; 3.415
- C-O: [OH] + [CH2]c1cc(F)c(-c2ccccc2)o1; 3.251

## CN(C)c1coc(Cc2ccccc2)n1

- C-H: CN(C)c1[c]oc(Cc2ccccc2)n1 + [H]; 4.898
- C-H: CN(C)c1coc(Cc2cc[c]cc2)n1 + [H]; 4.894
- C-H: CN(C)c1coc(Cc2[c]cccc2)n1 + [H]; 4.890
- C-H: CN(C)c1coc(Cc2c[c]ccc2)n1 + [H]; 4.881
- C-N: C[N]C + [c]1coc(Cc2ccccc2)n1; 4.485
- C-C: CN(C)c1co[c]n1 + [CH2]c1ccccc1; 4.323
- C-H: [CH2]N(C)c1coc(Cc2ccccc2)n1 + [H]; 3.998
- C-C: [CH2]c1nc(N(C)C)co1 + [c]1ccccc1; 3.851
- C-H: CN(C)c1coc([CH]c2ccccc2)n1 + [H]; 3.421
- C-N: [CH3] + C[N]c1coc(Cc2ccccc2)n1; 2.977

## NCC#CCCN

- C-C: [C]#CCN + [CH2]CN; 5.420
- C-C: [CH2]N + [C]#CCCN; 5.029
- N-H: [NH]CC#CCCN + [H]; 4.382
- N-H: [NH]CCC#CCN + [H]; 4.344
- C-H: N[CH]CC#CCN + [H]; 4.011
- C-H: NCC#C[CH]CN + [H]; 3.884
- C-N: [CH2]CC#CCN + [NH2]; 3.781
- C-H: N[CH]C#CCCN + [H]; 3.545
- C-N: [NH2] + [CH2]C#CCCN; 3.181
- C-C: [CH2]C#CCN + [CH2]N; 3.109

## C=CC(CCl)CC(C=C)C(F)(F)F

- C-F: C=CC(CCl)CC(C=C)[C](F)F + [F]; 5.484
- C-H: [CH]=CC(CC(C=C)CCl)C(F)(F)F + [H]; 4.821
- C-H: [CH]=CC(CCl)CC(C=C)C(F)(F)F + [H]; 4.780
- C-H: C=[C]C(CC(C=C)CCl)C(F)(F)F + [H]; 4.707
- C-H: C=[C]C(CCl)CC(C=C)C(F)(F)F + [H]; 4.652
- C-C: C=CC(CCl)C[CH]C(F)(F)F + [CH]=C; 4.320
- C-H: C=CC([CH]C(C=C)C(F)(F)F)CCl + [H]; 4.287
- C-H: C=CC([CH]Cl)CC(C=C)C(F)(F)F + [H]; 4.232
- C-C: [CH]=C + C=CC(C[CH]CCl)C(F)(F)F; 4.222
- C-H: C=C[C](CC(C=C)CCl)C(F)(F)F + [H]; 3.746
- C-H: C=C[C](CCl)CC(C=C)C(F)(F)F + [H]; 3.647
- C-C: C=C[CH]CC(C=C)CCl + F[C](F)F; 3.638
- C-Cl: [CH2]C(C=C)CC(C=C)C(F)(F)F + [Cl]; 3.620
- C-C: [CH2]C(C=C)CCl + C=C[CH]C(F)(F)F; 3.313
- C-C: C=C[CH]CCl + [CH2]C(C=C)C(F)(F)F; 3.265
- C-C: C=C[CH]CC(C=C)C(F)(F)F + [CH2]Cl; 3.179